## Calculated electron affinities of radicals (isolated molecules, 298.15 K, ±2 kJ/mol)

radical	anion	electron affinity (kJ/mol)
N#C[C]1CCCC(CN)O1	N#C[C-]1CCCC(CN)O1	124
N#CC1CCCC(C[NH])O1	N#CC1CCCC(C[NH-])O1	112
[O]B(O)C(=O)C(=O)c1ccco1	O=C(B([O-])O)C(=O)c1ccco1	352